Calculated enthalpies of isomers (gas phase, 298.15 K, ±0.5 kcal/mol):

**C7H11F2NOS**

| isomer | enthalpy above the lowest of these (kcal/mol) |
| --- | --- |
| C=C[C@@H](N/C=C\[S@](C)=O)C(F)F | 18.1 |
| FC(F)N1C[C@@H]2CCCS[C@@H]2O1 | 11.1 |
| C=C(C(F)F)[C@@]1(S)CCNCO1 | 0.0 |

**C10H12N2**

| isomer | enthalpy above the lowest of these (kcal/mol) |
| --- | --- |
| C#CC(C)(C)Cc1cccnn1 | 76.8 |
| Cc1cccc(/N=N/C2CC2)c1 | 61.8 |
| CC(C)c1cccnc1CC#N | 19.6 |
| CC(C)(C)c1ncccc1C#N | 19.3 |
| Cc1ccc([C@@](C)(N)C#N)cc1 | 17.3 |
| CCc1ccc2nc(C)[nH]c2c1 | 0.0 |